Electron affinities of radicals, computed (isolated molecules, 298.15 K, ±0.5 kcal/mol)

| radical | anion | electron affinity (kcal/mol) |
| --- | --- | --- |
| [CH2]C(=O)C(O)C1CCC1 | [CH2-]C(=O)C(O)C1CCC1 | 53.4 |
| CC(=O)[C](O)C1CCC1 | CC(=O)[C-](O)C1CCC1 | 31.5 |
| CC(=O)C([O])C1CCC1 | CC(=O)C([O-])C1CCC1 | 56.5 |
| [CH2]C(=O)C(O)C1CO1 | [CH2-]C(=O)C(O)C1CO1 | 55.7 |
| CC(=O)[C](O)C1CO1 | CC(=O)[C-](O)C1CO1 | 40.8 |
| CC(=O)C([O])C1CO1 | CC(=O)C([O-])C1CO1 | 60.1 |
| [CH2]C(=O)C(O)CN | [CH2-]C(=O)C(O)CN | 56.3 |
| CC(=O)[C](O)CN | CC(=O)[C-](O)CN | 35.2 |
| CC(=O)C([O])CN | CC(=O)C([O-])CN | 57.9 |